**Conformers (computed, isolated molecules, atoms numbered as in the SMILES, hydrogens last, ±0.1 kcal/mol)**

CC(C)c1cnc2c(n1)[C@H](CNCO)[C@@H]2P(C)C

conformer	shape	ΔE (kcal/mol)
1	C1-C2-C4-C5 -120°; C8-C10-C11-N12 48°; C10-C11-N12-C13 62°; C11-N12-C13-O14 -60°; N12-C13-O14-H33 -50°; hydrogen bond O14-H···N9 2.17 Å	0.00
2	C1-C2-C4-C5 -17°; C8-C10-C11-N12 69°; C10-C11-N12-C13 179°; C11-N12-C13-O14 -78°; N12-C13-O14-H33 -49°	2.41
3	C1-C2-C4-C5 116°; C8-C10-C11-N12 -173°; C10-C11-N12-C13 -61°; C11-N12-C13-O14 -163°; N12-C13-O14-H33 43°	2.77
4	C1-C2-C4-C5 -61°; C8-C10-C11-N12 -172°; C10-C11-N12-C13 167°; C11-N12-C13-O14 57°; N12-C13-O14-H33 74°	3.00
5	C1-C2-C4-C5 -16°; C8-C10-C11-N12 -38°; C10-C11-N12-C13 170°; C11-N12-C13-O14 58°; N12-C13-O14-H33 70°	3.13

CC(C)c1cnc2cc(/C=C\[C@]3(CO)CCCNC3)ncc2n1

conformer	shape	ΔE (kcal/mol)
1	C1-C2-C4-C5 -57°; C8-C9-C10-C11 -144°; C10-C11-C12-C13 -90°; C11-C12-C13-O14 85°; C12-C13-O14-H37 -41°; C11 on C12 equatorial; C13 on C12 axial; hydrogen bond O14-H···N20 1.86 Å	0.00
2	C1-C2-C4-C5 -104°; C8-C9-C10-C11 -172°; C10-C11-C12-C13 178°; C11-C12-C13-O14 179°; C12-C13-O14-H37 -37°; C11 on C12 equatorial; C13 on C12 axial; hydrogen bond O14-H···N18 1.93 Å	0.28
3	C1-C2-C4-C5 -136°; C8-C9-C10-C11 59°; C10-C11-C12-C13 -101°; C11-C12-C13-O14 -174°; C12-C13-O14-H37 -39°; C11 on C12 equatorial; C13 on C12 axial; hydrogen bond O14-H···N18 1.96 Å	1.29
4	C1-C2-C4-C5 -60°; C8-C9-C10-C11 -107°; C10-C11-C12-C13 -32°; C11-C12-C13-O14 -61°; C12-C13-O14-H37 85°; C11 on C12 equatorial; C13 on C12 axial; hydrogen bond O14-H···N20 1.97 Å	1.59
5	C1-C2-C4-C5 -132°; C8-C9-C10-C11 61°; C10-C11-C12-C13 149°; C11-C12-C13-O14 68°; C12-C13-O14-H37 81°; C11 on C12 equatorial; C13 on C12 axial	3.52

CC(C)c1cnc2ccccc2n1

conformer	shape	ΔE (kcal/mol)
1	C1-C2-C4-C5 -119°	0.00
2	C1-C2-C4-C5 -62°	0.55

CC(C)c1cnc2ncnnc2c1C#CN1CSC[C@H]2CCC[C@H]21

conformer	shape	ΔE (kcal/mol)
1	C1-C2-C4-C5 -99°	0.00
2	C1-C2-C4-C5 95°	0.26
3	C1-C2-C4-C5 -117°	0.57
4	C1-C2-C4-C5 97°	0.70
5	C1-C2-C4-C5 -117°	1.17

CC(C)c1cnc2ncnnc2c1C#CN1CSC[C@H]2CCC[C@@H]21

conformer	shape	ΔE (kcal/mol)
1	C1-C2-C4-C5 27°	0.00
2	C1-C2-C4-C5 -117°	0.50
3	C1-C2-C4-C5 -94°	2.78

CC(C)c1cncc(N)n1

conformer	shape	ΔE (kcal/mol)
1	C1-C2-C4-C5 -119°; C7-C8-N9-H20 -164°	0.00
2	C1-C2-C4-C5 -62°; C7-C8-N9-H20 27°	1.22